## Calculated molecules in contact (isolated molecules, best geometry found, against the relaxed molecules far apart, machine-learned potential, ±0.4 kJ/mol)

pair                                  energy gained on contact (kJ/mol)
CN(C)C=O with C                       7
C=C with O=CC=O                       10
NCCC(Cl)Cl with O=c1cc[nH]c(=O)[nH]1  43